Computed bond strengths of C=CC(=O)CO (gas phase, 298.15 K, machine-learned potential, ±1.8 kJ/mol):

bond	radicals formed	bond dissociation enthalpy (kJ/mol)
C-C	[CH]=C + O=[C]CO	410
C-C	C=C[C]=O + [CH2]O	344
C-O	[CH2]C(=O)C=C + [OH]	378
C-H	[CH]=CC(=O)CO + [H]	464
C-H	C=[C]C(=O)CO + [H]	454
C-H	C=CC(=O)[CH]O + [H]	333
O-H	C=CC(=O)C[O] + [H]	454